## Computed bond lengths and angles (gas phase, atoms numbered as in the SMILES, hydrogens last)

### CN[C@H]1C[C@H](OC)CC[C@@H]1C(=O)O

| bond | length (Å) |
| --- | --- |
| C1-N2 | 1.458 |
| N2-C3 | 1.461 |
| C3-C4 | 1.525 |
| C4-C5 | 1.526 |
| C5-O6 | 1.421 |
| O6-C7 | 1.408 |
| C5-C8 | 1.517 |
| C8-C9 | 1.523 |
| C9-C10 | 1.536 |
| C10-C11 | 1.506 |
| C11=O12 | 1.206 |
| C11-O13 | 1.349 |
| C10-C3 | 1.526 |

| angle | value (degrees) |
| --- | --- |
| C1-N2-C3 | 113.4 |
| N2-C3-C4 | 110.5 |
| N2-C3-C10 | 109.6 |
| C4-C3-C10 | 109.0 |
| C3-C4-C5 | 112.3 |
| C4-C5-O6 | 112.5 |
| C4-C5-C8 | 110.7 |
| O6-C5-C8 | 106.2 |
| C5-O6-C7 | 113.8 |
| C5-C8-C9 | 111.0 |
| C8-C9-C10 | 110.6 |
| C9-C10-C11 | 109.0 |
| C9-C10-C3 | 111.3 |
| C11-C10-C3 | 112.0 |

### CN[C@H]1C[C@@H](OC)CC[C@H]1C(=O)O

| bond | length (Å) |
| --- | --- |
| C1-N2 | 1.460 |
| N2-C3 | 1.468 |
| C3-C4 | 1.521 |
| C4-C5 | 1.519 |
| C5-O6 | 1.414 |
| O6-C7 | 1.410 |
| C5-C8 | 1.523 |
| C8-C9 | 1.527 |
| C9-C10 | 1.527 |
| C10-C11 | 1.535 |
| C11=O12 | 1.203 |
| C11-O13 | 1.334 |
| C10-C3 | 1.537 |

| angle | value (degrees) |
| --- | --- |
| C1-N2-C3 | 113.7 |
| N2-C3-C4 | 109.9 |
| N2-C3-C10 | 111.8 |
| C4-C3-C10 | 110.4 |
| C3-C4-C5 | 111.1 |
| C4-C5-O6 | 106.2 |
| C4-C5-C8 | 110.8 |
| O6-C5-C8 | 113.3 |
| C5-O6-C7 | 113.5 |
| C5-C8-C9 | 110.9 |
| C8-C9-C10 | 111.6 |
| C9-C10-C11 | 110.5 |
| C9-C10-C3 | 109.1 |
| C11-C10-C3 | 114.8 |

### CN[C@H]1C[C@@H](OC)CC[C@@H]1C(=O)O

| bond | length (Å) |
| --- | --- |
| C1-N2 | 1.462 |
| N2-C3 | 1.475 |
| C3-C4 | 1.527 |
| C4-C5 | 1.516 |
| C5-O6 | 1.415 |
| O6-C7 | 1.411 |
| C5-C8 | 1.521 |
| C8-C9 | 1.523 |
| C9-C10 | 1.528 |
| C10-C11 | 1.534 |
| C11=O12 | 1.203 |
| C11-O13 | 1.333 |
| C10-C3 | 1.536 |

| angle | value (degrees) |
| --- | --- |
| C1-N2-C3 | 116.2 |
| N2-C3-C4 | 113.4 |
| N2-C3-C10 | 111.5 |
| C4-C3-C10 | 110.8 |
| C3-C4-C5 | 112.3 |
| C4-C5-O6 | 106.3 |
| C4-C5-C8 | 109.8 |
| O6-C5-C8 | 113.4 |
| C5-O6-C7 | 113.5 |
| C5-C8-C9 | 110.4 |
| C8-C9-C10 | 112.4 |
| C9-C10-C11 | 109.3 |
| C9-C10-C3 | 110.2 |
| C11-C10-C3 | 114.8 |

### CN[C@H]1C[C@H](S(=O)(=O)c2cnccc2C(C)(C)C)[C@@H]2CCC[C@H]21

| bond | length (Å) |
| --- | --- |
| C1-N2 | 1.456 |
| N2-C3 | 1.458 |
| C3-C4 | 1.545 |
| C4-C5 | 1.556 |
| C5-S6 | 1.784 |
| S6=O7 | 1.435 |
| S6=O8 | 1.438 |
| S6-C9 | 1.794 |
| C9:C10 | 1.401 |
| C10:N11 | 1.332 |
| N11:C12 | 1.329 |
| C12:C13 | 1.387 |
| C13:C14 | 1.398 |
| C14-C15 | 1.538 |
| C15-C16 | 1.533 |
| C15-C17 | 1.536 |
| C15-C18 | 1.534 |
| C5-C19 | 1.540 |
| C19-C20 | 1.523 |
| C20-C21 | 1.557 |
| C21-C22 | 1.561 |
| C22-C23 | 1.521 |
| C23-C3 | 1.521 |
| C14:C9 | 1.419 |
| C23-C19 | 1.520 |

| angle | value (degrees) |
| --- | --- |
| C1-N2-C3 | 112.8 |
| N2-C3-C4 | 110.7 |
| N2-C3-C23 | 111.6 |
| C4-C3-C23 | 100.5 |
| C3-C4-C5 | 106.5 |
| C4-C5-S6 | 112.6 |
| C4-C5-C19 | 104.6 |
| S6-C5-C19 | 111.6 |
| C5-S6-O7 | 108.7 |
| C5-S6-O8 | 107.7 |
| C5-S6-C9 | 103.6 |
| O7-S6-O8 | 118.3 |
| O7-S6-C9 | 110.8 |
| O8-S6-C9 | 106.8 |